Computed electron affinities of radicals (isolated molecules, 298.15 K, ±0.5 kcal/mol)

radical: anion, electron affinity (kcal/mol)
[CH2]C(=O)Oc1cc2cccc(C(C)=O)c2[nH]1: [CH2-]C(=O)Oc1cc2cccc(C(C)=O)c2[nH]1, 61.3
[CH2]C(=O)c1cccc2cc(OC(C)=O)[nH]c12: [CH2-]C(=O)c1cccc2cc(OC(C)=O)[nH]c12, 54.7
CC(=O)OC1=Cc2cccc(C(C)=O)c2[N]1: CC(=O)Oc1cc2cccc(C(C)=O)c2[n-]1, 69.2
[NH]C(C(=O)NCF)c1ccccc1: [NH-]C(C(=O)NCF)c1ccccc1, 46.7
N[C](C(=O)NCF)c1ccccc1: N[C-](C(=O)NCF)c1ccccc1, 39.3
NC(C(=O)[N]CF)c1ccccc1: NC(C(=O)[N-]CF)c1ccccc1, 79.0
[CH2]C(=O)NNc1csnn1: [CH2-]C(=O)NNc1csnn1, 53.3
CC(=O)[N]Nc1csnn1: CC(=O)[N-]Nc1csnn1, 55.4
CC(=O)N[N]c1csnn1: CC(=O)N[N-]c1csnn1, 46.4
C=C[C]1CC(CC)OC1=O: C=C[C-]1CC(CC)OC1=O, 42.8
[NH]c1cc(C=O)[nH]n1: [NH-]c1cc(C=O)[nH]n1, 41.3
NC1=N[N]C(C=O)=C1: Nc1cc(C=O)[n-]n1, 67.1